Calculated reaction enthalpies from bond strengths (gas phase, 298.15 K, bond dissociation enthalpies in kJ/mol, ±2 kJ/mol)

CCc1nccc(CO)n1 + hydrogen fluoride (F) -> fluoromethane (CF) + Cc1nccc(CO)n1: ΔH 58.2 kJ/mol
  broken: C-C in CCc1nccc(CO)n1 336.2, F-H in hydrogen fluoride (F) 570.3
  formed: C-F in fluoromethane (CF) 461.5, C-H in Cc1nccc(CO)n1 386.8

C=C(C=CCCO)CCl + chlorine (ClCl) -> C=C(C=CCCl)CCl + OCCl: ΔH -91.7 kJ/mol
  broken: C-C in C=C(C=CCCO)CCl 286.6, Cl-Cl in chlorine (ClCl) 242.0
  formed: C-Cl in C=C(C=CCCl)CCl 272.2, C-Cl in OCCl 348.1